Distorted molecules, computed positions (bohr) and forces (hartree/bohr, ±0.00018). Atoms in the order of the SMILES, hydrogens last

O=C(CCl)SCC(F)(F)F

Energy above the relaxed shape: 0.0076 hartree

O1: at (-0.683, -1.673, 2.791); force (0.0243, 0.0149, -0.0057)
C2: at (1.208, -0.595, 2.058); force (-0.0320, -0.0105, -0.0083)
C3: at (3.889, -1.279, 2.698); force (-0.0035, 0.0095, 0.0178)
Cl4: at (3.980, -2.858, 5.654); force (0.0035, 0.0013, -0.0027)
S5: at (1.133, 1.913, -0.258); force (0.0190, -0.0001, 0.0099)
C6: at (-2.102, 1.933, -1.013); force (-0.0170, -0.0415, 0.0324)
C7: at (-2.651, 0.368, -3.275); force (-0.0257, -0.0070, -0.0401)
F8: at (-5.211, 0.374, -3.783); force (0.0255, -0.0009, 0.0102)
F9: at (-1.952, -2.074, -3.098); force (-0.0016, 0.0210, 0.0008)
F10: at (-1.570, 1.380, -5.376); force (-0.0018, -0.0112, 0.0140)
H11: at (5.017, 0.454, 2.815); force (0.0000, -0.0070, -0.0012)
H12: at (4.600, -2.535, 1.272); force (0.0043, -0.0039, -0.0068)
H13: at (-2.736, 3.797, -1.304); force (-0.0078, 0.0210, -0.0040)
H14: at (-3.167, 0.998, 0.602); force (0.0129, 0.0146, -0.0164)

Bond to hydrogen, length, relaxed length, force on H away from its neighbour:
C3–H11 2.071 2.054 -0.0059
C3–H12 2.029 2.057 0.0087
C6–H13 1.990 2.053 0.0227
C6–H14 2.149 2.056 -0.0251

N#CC[C@@H]1C=C[C@H]([SiH3])C=C1

Energy above the relaxed shape: 0.2307 hartree

N1: at (-7.222, -1.962, 2.554); force (-0.2473, 0.0522, 0.1187)
C2: at (-5.471, -2.357, 1.646); force (0.2601, -0.0506, -0.1021)
C3: at (-2.892, -2.702, 0.686); force (-0.0206, -0.1383, 0.0311)
C4: at (-2.282, -1.081, -1.255); force (0.0670, 0.0365, -0.1160)
C5: at (0.527, -1.711, -2.598); force (-0.2515, -0.1009, 0.0193)
C6: at (2.284, -0.341, -2.254); force (0.1741, 0.0604, -0.0115)
C7: at (2.679, 1.857, -0.815); force (-0.0378, 0.0734, 0.0271)
Si8: at (4.341, 1.749, 2.074); force (0.0039, -0.0812, 0.0365)
C9: at (0.277, 3.056, 0.503); force (-0.1244, -0.0623, -0.1013)
C10: at (-2.287, 1.541, -0.599); force (0.0731, 0.0935, 0.0843)
H11: at (-2.814, -4.901, -0.081); force (-0.0081, 0.0497, 0.0113)
H12: at (-1.331, -2.929, 1.946); force (-0.0021, 0.0120, 0.0298)
H13: at (-3.599, -1.390, -2.795); force (-0.0068, 0.0039, -0.0071)
H14: at (0.158, -3.323, -3.716); force (0.0178, -0.0148, -0.0141)
H15: at (3.895, -1.084, -3.274); force (0.0168, 0.0113, -0.0001)
H16: at (3.577, 3.283, -1.915); force (0.0067, 0.0152, -0.0138)
H17: at (4.019, 3.965, 3.399); force (0.0083, 0.0399, 0.0175)
H18: at (2.756, -0.177, 3.632); force (0.0136, 0.0123, -0.0082)
H19: at (6.769, 0.449, 1.780); force (0.0120, 0.0080, 0.0035)
H20: at (-0.533, 5.023, 0.509); force (0.0312, -0.0140, 0.0077)
H21: at (-4.063, 2.425, 0.129); force (0.0140, -0.0063, -0.0125)

Bond to hydrogen, length, relaxed length, force on H away from its neighbour:
C3–H11 2.330 2.060 -0.0509
C3–H12 2.019 2.060 0.0156
C4–H13 2.050 2.068 0.0091
C5–H14 1.996 2.047 0.0166
C6–H15 2.046 2.046 0.0092
C7–H16 2.012 2.069 0.0213
Si8–H17 2.602 2.791 0.0419
Si8–H18 2.941 2.788 -0.0197
Si8–H19 2.770 2.791 0.0064
C9–H20 2.127 2.049 -0.0248
C10–H21 2.113 2.047 -0.0187